## Conformers of CO/C=C/CF, calculated (isolated molecules, atoms numbered as in the SMILES, hydrogens last, ±0.1 kcal/mol)

conformer	shape	ΔE (kcal/mol)
1	C1-O2-C3-C4 1°; C3-C4-C5-F6 112°	0.00
2	C1-O2-C3-C4 0°; C3-C4-C5-F6 0°	1.79
3	C1-O2-C3-C4 171°; C3-C4-C5-F6 111°	2.36
4	C1-O2-C3-C4 180°; C3-C4-C5-F6 0°	3.64

13
CO/C=C/CF conformer 1, 0.00 kcal/mol
C -0.00 1.88 -1.11
O -0.74 0.72 -1.43
C -0.59 -0.32 -0.60
C 0.15 -0.39 0.51
C 0.18 -1.64 1.30
F 1.44 -2.25 1.22
H -0.24 2.62 -1.87
H 1.07 1.67 -1.11
H -0.30 2.26 -0.12
H -1.18 -1.17 -0.94
H 0.75 0.44 0.85
H 0.00 -1.46 2.36
H -0.55 -2.36 0.94

13
CO/C=C/CF conformer 2, 1.79 kcal/mol
C 1.18 -1.82 -0.22
O 0.11 -1.41 -1.06
C -0.47 -0.24 -0.73
C -0.16 0.56 0.29
C -0.89 1.84 0.55
F -1.90 2.03 -0.38
H 1.52 -2.78 -0.61
H 0.83 -1.95 0.81
H 1.99 -1.10 -0.24
H -1.28 -0.00 -1.41
H 0.64 0.33 0.98
H -1.36 1.83 1.53
H -0.22 2.70 0.49

13
CO/C=C/CF conformer 3, 2.36 kcal/mol
C 0.41 -0.44 -2.39
O -0.37 0.26 -1.43
C -0.07 -0.05 -0.15
C -0.57 0.64 0.88
C -0.26 0.23 2.27
F 0.57 1.18 2.89
H 0.03 -0.16 -3.37
H 0.30 -1.52 -2.26
H 1.46 -0.17 -2.32
H 0.57 -0.91 -0.01
H -1.20 1.50 0.71
H -1.15 0.16 2.89
H 0.27 -0.72 2.30

13
CO/C=C/CF conformer 4, 3.64 kcal/mol
C -2.28 0.46 0.81
O -1.44 0.28 -0.31
C -0.14 0.03 0.00
C 0.78 -0.17 -0.93
C 2.21 -0.45 -0.62
F 2.42 -0.46 0.75
H -3.28 0.65 0.43
H -2.29 -0.43 1.44
H -1.95 1.32 1.41
H 0.10 -0.00 1.06
H 0.50 -0.13 -1.98
H 2.86 0.31 -1.04
H 2.52 -1.42 -1.01